Computed electron affinities of radicals (isolated molecules, 298.15 K, from a machine-learned potential, ±0.6 kcal/mol)

radical: anion, electron affinity (kcal/mol)
O=S(=O)([N]Cc1ccccc1)c1ccccc1: O=S(=O)([N-]Cc1ccccc1)c1ccccc1, 76.1
O=[N+]([O-])C[N]S(=O)(=O)c1cccc(C2CC2)c1: O=[N+]([O-])C[N-]S(=O)(=O)c1cccc(C2CC2)c1, 91.7